Enthalpies of homolysis, computed (isolated molecules, 298.15 K, some bonds left out, machine-learned potential, ±0.5 kcal/mol)

**CC(=O)OCC(=N)OCc1ccc([N+](=O)[O-])cc1**

bond: radicals formed, enthalpy of homolysis (kcal/mol)
C-H: CC(=O)OCC(=N)OCc1c[c]c([N+](=O)[O-])cc1 + hydrogen atom ([H]), 115.5
C-H: CC(=O)OCC(=N)OCc1[c]cc([N+](=O)[O-])cc1 + hydrogen atom ([H]), 113.7
C-C: [CH2]OC(=N)COC(C)=O + O=[N+]([O-])c1cc[c]cc1, 102.5
N-H: CC(=O)OCC(=[N])OCc1ccc([N+](=O)[O-])cc1 + hydrogen atom ([H]), 101.2
C-O: acetyl radical (C[C]=O) + N=C(C[O])OCc1ccc([N+](=O)[O-])cc1, 99.1
C-O: CC(=O)OC[C]=N + [O]Cc1ccc([N+](=O)[O-])cc1, 98.9
C-H: [CH2]C(=O)OCC(=N)OCc1ccc([N+](=O)[O-])cc1 + hydrogen atom ([H]), 98.7
C-C: methyl radical ([CH3]) + N=C(CO[C]=O)OCc1ccc([N+](=O)[O-])cc1, 95.4
C-C: [CH2]OC(C)=O + N=[C]OCc1ccc([N+](=O)[O-])cc1, 93.0
C-H: CC(=O)O[CH]C(=N)OCc1ccc([N+](=O)[O-])cc1 + hydrogen atom ([H]), 91.4
C-H: CC(=O)OCC(=N)O[CH]c1ccc([N+](=O)[O-])cc1 + hydrogen atom ([H]), 84.9
C-O: CC([O])=O + [CH2]C(=N)OCc1ccc([N+](=O)[O-])cc1, 81.4
C-O: CC(=O)OCC(=N)[O] + [CH2]c1ccc([N+](=O)[O-])cc1, 67.1

**C#Cc1cnns1**

C-C: [C]#C + [c]1cnns1, 143.9
C-H: [C]#Cc1cnns1 + hydrogen atom ([H]), 132.5
C-H: C#Cc1[c]nns1 + hydrogen atom ([H]), 117.6